# Acidities of CC(=O)c1[nH]cc2ccccc12, computed (isolated molecules, 298.15 K, from a machine-learned potential, ±2 kJ/mol)

| ion formed | atom | deprotonation enthalpy (kJ/mol) |
| --- | --- | --- |
| [CH2-]C(=O)c1[nH]cc2ccccc12 | C | 1502.9 |